**Effects of one substituent, calculated (isolated molecules, 298.15 K, ±0.5 kcal/mol)**

Bond dissociation enthalpy

substituent,molecule,product,bond dissociation enthalpy (kcal/mol)
H,COC(=N)CNC(C)=O,C[O] + CC(=O)NC[C]=N,98.3
oxiranyl,CC(=O)NCC(=N)OCC1CO1,CC(=O)NC[C]=N + [O]CC1CO1,98.6
dimethylphosphino,CC(=O)NCC(=N)OCP(C)C,CC(=O)NC[C]=N + CP(C)C[O],90.2
propargyl,C#CCCOC(=N)CNC(C)=O,C#CCC[O] + CC(=O)NC[C]=N,97.8
4-chlorophenyl,CC(=O)NCC(=N)OCc1ccc(Cl)cc1,CC(=O)NC[C]=N + [O]Cc1ccc(Cl)cc1,98.3
methylsulfonyl,CC(=O)NCC(=N)OCS(C)(=O)=O,CC(=O)NC[C]=N + CS(=O)(=O)C[O],100.0

Proton affinity

substituent,molecule,product,proton affinity (kcal/mol)
trifluoromethyl,CON1CCN(C(F)(F)F)CC1,CON1CC[NH+](C(F)(F)F)CC1,206.5
tert-butyl,CON1CCN(C(C)(C)C)CC1,CON1CC[NH+](C(C)(C)C)CC1,235.5
ethynyl,C#CN1CCN(OC)CC1,C#C[NH+]1CCN(OC)CC1,210.6
hydroxymethyl,CON1CCN(CO)CC1,CON1CC[NH+](CO)CC1,225.0
phenyl,CON1CCN(c2ccccc2)CC1,CON1CC[NH+](c2ccccc2)CC1,228.1
nitro,CON1CCN([N+](=O)[O-])CC1,CON1CC[NH+]([N+](=O)[O-])CC1,198.3
acetamido,CON1CCN(NC(C)=O)CC1,CON1CC[NH+](NC(C)=O)CC1,223.3
methylthio,CON1CCN(SC)CC1,CON1CC[NH+](SC)CC1,219.8
H,CON1CCNCC1,CON1CC[NH2+]CC1,224.9
mercapto,CON1CCN(S)CC1,CON1CC[NH+](S)CC1,214.1
methyl,CON1CCN(C)CC1,CON1CC[NH+](C)CC1,229.2
isopropyl,CON1CCN(C(C)C)CC1,CON1CC[NH+](C(C)C)CC1,232.7